Geometry and vibrations of CC#C[C@@H](CC=O)CCCO, C9H14O2, calculated (gas phase, Å, at the energy minimum)

Frequencies (harmonic, cm-1): 38, 52, 66, 80, 103, 133, 150, 196, 218, 245, 284, 303, 338, 397, 454, 477, 516, 588, 632, 727, 763, 805, 842, 902, 932, 985, 1025, 1041, 1058, 1061, 1092, 1117, 1140, 1176, 1190, 1220, 1258, 1290, 1316, 1342, 1384, 1393, 1406, 1415, 1419, 1423, 1430, 1455, 1489, 1493, 1493, 1502, 1512, 1780, 2306, 2926, 3019, 3026, 3033, 3047, 3049, 3059, 3076, 3080, 3095, 3109, 3122, 3126, 3786
Zero-point energy: 5.828 eV
Entropy at 298.15 K (vibrations below 60 cm^-1 counted as 60): 477.1 J/(mol K)
Rotational constants (GHz): 1.425, 0.712, 0.533

25
CC#C[C@@H](CC=O)CCCO
C -2.85 0.68 2.20
C -1.66 0.09 1.58
C -0.68 -0.39 1.06
C 0.51 -0.96 0.43
C 0.11 -1.77 -0.81
C 1.21 -2.61 -1.38
O 2.28 -2.80 -0.85
C 1.59 0.10 0.15
C 1.36 1.01 -1.05
C 0.06 1.81 -1.03
O -0.09 2.59 0.15
H -2.99 1.71 1.87
H -2.76 0.68 3.29
H -3.74 0.11 1.93
H 0.95 -1.67 1.14
H -0.71 -2.45 -0.56
H -0.28 -1.12 -1.60
H 0.97 -3.10 -2.34
H 2.54 -0.42 0.01
H 1.70 0.71 1.05
H 1.39 0.44 -1.98
H 2.19 1.71 -1.10
H -0.80 1.15 -1.16
H 0.06 2.52 -1.86
H -0.36 1.98 0.84